**Computed enthalpies of homolysis (isolated molecules, 298.15 K, from a machine-learned potential, ±2 kJ/mol)**

C#Cc1cccc(C=CCCC)c1

bond  radicals formed                                 enthalpy of homolysis (kJ/mol)
C-C   [C]#C + CCCC=Cc1c[c]ccc1                        584.1
C-C   C#Cc1c[c]ccc1 + [CH]=CCCC                       489.1
C-C   [CH]=Cc1cccc(C#C)c1 + [CH2]CC                   422.5
C-C   C#Cc1cccc(C=C[CH2])c1 + ethyl radical, [CH2]C   292.5
C-C   C#Cc1cccc(C=CC[CH2])c1 + methyl radical, [CH3]  375.7
C-H   [C]#Cc1cccc(C=CCCC)c1 + hydrogen atom, [H]      546.1
C-H   C#Cc1[c]ccc(C=CCCC)c1 + hydrogen atom, [H]      478.1
C-H   C#Cc1c[c]cc(C=CCCC)c1 + hydrogen atom, [H]      471.7
C-H   C#Cc1cc[c]c(C=CCCC)c1 + hydrogen atom, [H]      469.7
C-H   C#Cc1cccc([C]=CCCC)c1 + hydrogen atom, [H]      435.8
C-H   C#Cc1cccc(C=[C]CCC)c1 + hydrogen atom, [H]      450.9
C-H   C#Cc1cccc(C=C[CH]CC)c1 + hydrogen atom, [H]     340.3
C-H   C#Cc1cccc(C=CC[CH]C)c1 + hydrogen atom, [H]     414.2
C-H   C#Cc1cccc(C=CCC[CH2])c1 + hydrogen atom, [H]    423.8
C-H   C#Cc1[c]c(C=CCCC)ccc1 + hydrogen atom, [H]      473.8

Cc1ncn[nH]1

bond  radicals formed                       enthalpy of homolysis (kJ/mol)
C-C   methyl radical, [CH3] + [c]1ncn[nH]1  468.6
C-H   [CH2]c1ncn[nH]1 + hydrogen atom, [H]  386.1
C-H   Cc1n[c]n[nH]1 + hydrogen atom, [H]    496.1
N-H   CC1=NC=N[N]1 + hydrogen atom, [H]     441.8

CC(C)CS(=O)(=O)NCCO

bond  radicals formed                                  enthalpy of homolysis (kJ/mol)
C-C   methyl radical, [CH3] + C[CH]CS(=O)(=O)NCCO      363.4
C-C   isopropyl radical, C[CH]C + [CH2]S(=O)(=O)NCCO   378.0
C-S   [CH2]C(C)C + O=[S](=O)NCCO                       311.0
N-S   CC(C)C[S](=O)=O + [NH]CCO                        306.9
C-N   CC(C)CS([NH])(=O)=O + [CH2]CO                    377.0
C-C   [CH2]NS(=O)(=O)CC(C)C + [CH2]O                   349.5
C-O   [CH2]CNS(=O)(=O)CC(C)C + hydroxyl radical, [OH]  403.1
C-H   [CH2]C(C)CS(=O)(=O)NCCO + hydrogen atom, [H]     426.2
C-H   C[C](C)CS(=O)(=O)NCCO + hydrogen atom, [H]       400.7
C-H   CC(C)[CH]S(=O)(=O)NCCO + hydrogen atom, [H]      415.9
N-H   CC(C)CS(=O)(=O)[N]CCO + hydrogen atom, [H]       417.0
C-H   CC(C)CS(=O)(=O)N[CH]CO + hydrogen atom, [H]      397.5
C-H   CC(C)CS(=O)(=O)NC[CH]O + hydrogen atom, [H]      399.9
O-H   CC(C)CS(=O)(=O)NCC[O] + hydrogen atom, [H]       443.0